Reaction thermochemistry (computed, gas phase, 298.15 K, from a machine-learned potential, ±0.7 kcal/mol)

| reaction | reaction enthalpy (kcal/mol) |
| --- | --- |
| NN1CCOC(F)(Cl)C1 + Cl -> NN1CCOC(F)C1 + ClCl | 31.2 |
| NN1CC(S)OCC1Cl + Cl -> NN1CCOC(S)C1 + ClCl | 34.2 |
| O=C(O)C1CN(C(=O)O)C(Cl)CO1 + Cl -> O=C(O)C1CN(C(=O)O)CCO1 + ClCl | 30.5 |
| CN1CCOC(C(=O)O)C1 + Cc1ccccc1 -> O=C(O)C1CN(Cc2ccccc2)CCO1 + C | -4.4 |
| O=C(O)C1OCCN(Cl)C1Cl + Cl -> O=C(O)C1CN(Cl)CCO1 + ClCl | 26.4 |
| CC1CN(F)CCO1 + O=CO -> O=C(O)C1CN(F)CCO1 + C | -4.0 |
| O=C(O)C1CN(O)C(Cl)CO1 + Cl -> O=C(O)C1CN(O)CCO1 + ClCl | 29.8 |
| O=C(O)C1CN(S)CC(Cl)O1 + Cl -> O=C(O)C1CN(S)CCO1 + ClCl | 31.6 |